**Calculated geometry and vibrations (gas phase, Å, at the energy minimum)**

Sc1ccncc1S, C5H5NS2

13
Sc1ccncc1S
S 1.452 0.976 1.830
C 0.623 0.205 0.497
C 1.278 -0.830 -0.173
C 0.644 -1.464 -1.228
N -0.580 -1.147 -1.662
C -1.207 -0.170 -1.011
C -0.670 0.536 0.068
S -1.629 1.850 0.762
H 0.619 2.022 1.914
H 2.277 -1.123 0.118
H 1.144 -2.264 -1.757
H -2.204 0.079 -1.351
H -1.747 1.330 1.992

Frequencies (harmonic, cm-1): 134, 138, 208, 221, 318, 361, 413, 424, 475, 532, 696, 735, 768, 838, 923, 931, 960, 997, 1060, 1110, 1158, 1214, 1246, 1304, 1424, 1492, 1575, 1609, 2672, 2673, 3178, 3181, 3201
Zero-point energy: 54.6 kcal/mol
Entropy at 298.15 K (vibrations below 60 cm^-1 counted as 60): 364.8 J/(mol K)
Rotational constants (GHz): 1.897, 1.452, 0.826

N=C(F)CCCO, C4H8FNO

15
N=C(F)CCCO
N -0.988 -0.798 1.654
C -1.355 -0.290 0.568
F -2.350 0.624 0.506
C -0.726 -0.554 -0.756
C 0.356 0.483 -1.084
C 1.370 0.639 0.043
O 1.871 -0.604 0.499
H -1.531 -0.444 2.437
H -1.495 -0.556 -1.525
H -0.273 -1.540 -0.708
H 0.862 0.156 -1.992
H -0.098 1.455 -1.290
H 0.925 1.196 0.872
H 2.225 1.212 -0.312
H 1.206 -0.979 1.087

Frequencies (harmonic, cm-1): 50, 110, 184, 198, 315, 430, 502, 528, 552, 694, 759, 849, 886, 911, 970, 1045, 1064, 1096, 1116, 1199, 1208, 1292, 1331, 1362, 1394, 1418, 1433, 1485, 1496, 1516, 1763, 3023, 3050, 3086, 3098, 3109, 3147, 3507, 3764
Zero-point energy: 78.5 kcal/mol
Entropy at 298.15 K (vibrations below 60 cm^-1 counted as 60): 357.0 J/(mol K)
Rotational constants (GHz): 4.227, 1.879, 1.557